Enthalpies of isomers (computed, gas phase, 298.15 K)

C16H21F5N2S (±0.3 kcal/mol):

| isomer | ΔH relative to the lowest isomer listed (kcal/mol) |
| --- | --- |
| CN(C)[C@@H]1SCCC[C@H]1Nc1c(CC(F)F)cccc1C(F)(F)F | 0.1 |
| CN(C)[C@@H]1SCCC[C@@H]1Nc1c(CC(F)F)cccc1C(F)(F)F | 0.0 |

C6H9FO2 (±0.19 kcal/mol):

| isomer | ΔH relative to the lowest isomer listed (kcal/mol) |
| --- | --- |
| COC(=O)C/C=C\CF | 1.5 |
| COC(=O)C/C=C/CF | 0.0 |

C13H18N2 (±0.7 kcal/mol):

| isomer | ΔH relative to the lowest isomer listed (kcal/mol) |
| --- | --- |
| c1ccc(N2CCN(C3CC3)CC2)cc1 | 47.1 |
| CC(C)(C)c1cc2cccc(CN)c2[nH]1 | 0.0 |

C6H10O3 (±0.4 kcal/mol):

| isomer | ΔH relative to the lowest isomer listed (kcal/mol) |
| --- | --- |
| C#CCCOCOCO | 67.1 |
| C=CCOCOCC=O | 54.6 |
| O=CC[C@@H](O)C[C@@H]1CO1 | 44.9 |
| COC(=O)OCC1CC1 | 26.0 |
| C=CCCOC(=O)OC | 20.3 |
| C=CCOC(=O)OCC | 18.6 |
| C=C(C)COC(=O)OC | 17.8 |
| O=C(O)OCC1CCC1 | 13.6 |
| COC(=O)[C@@H](C)CC=O | 9.9 |
| CC(=O)O[C@@H](C)CC=O | 5.9 |
| O=CCCCCC(=O)O | 1.2 |
| C[C@@H](CC=O)CC(=O)O | 0.0 |

C12H22BN3O3S (±0.3 kcal/mol):

| isomer | ΔH relative to the lowest isomer listed (kcal/mol) |
| --- | --- |
| CCO[C@@H](CCc1ncc(B(O)O)s1)[C@@H]1CCNCN1 | 1.4 |
| CCO[C@@H](CCc1ncc(B(O)O)s1)[C@H]1CCNCN1 | 0.0 |

C9H14N4O (±0.2 kcal/mol):

| isomer | ΔH relative to the lowest isomer listed (kcal/mol) |
| --- | --- |
| N#C[C@@H]1CCC[C@@H]2NCN(/C=N/O)[C@@H]12 | 3.0 |
| N#C[C@@H]1CCC[C@H]2NCN(/C=N/O)[C@@H]12 | 1.2 |
| N#C[C@@H]1CCC[C@@H]2NCN(/C=N/O)[C@H]12 | 0.1 |
| N#C[C@@H]1CCC[C@@H]2NCN(/C=N\O)[C@H]12 | 0.0 |

C8H10ClNO (±0.2 kcal/mol):

| isomer | ΔH relative to the lowest isomer listed (kcal/mol) |
| --- | --- |
| C=CO[C@@H](/C=C\CC#N)CCl | 1.6 |
| C=CO[C@@H](/C=C/CC#N)CCl | 0.0 |

C17H23NO (±0.8 kcal/mol):

| isomer | ΔH relative to the lowest isomer listed (kcal/mol) |
| --- | --- |
| C=C[C@@]1(C#N)C[C@@H]2[C@H](CCC[C@@H]2C#CC(C)C)CO1 | 77.7 |
| O/N=C/[C@@H](c1ccc2c(c1)CCCC2)C1CCCC1 | 53.6 |
| O=C(c1ccccc1)[C@@H]1CCC[C@@H]2CNCCC[C@H]21 | 27.7 |
| c1cc2c(cn1)C[C@@H]1[C@@H](OC3CCCCC3)CC[C@H]21 | 24.4 |
| O=C(Cc1ccccc1)[C@@H]1CN[C@H]2CCCC[C@@H]2C1 | 18.9 |
| O=C(c1ccccc1)N1CCC[C@@H]2CCCC[C@H]2C1 | 12.4 |
| O=C(N[C@@]12CCCCC[C@H]1CCC2)c1ccccc1 | 10.8 |
| O=C(N[C@]12CCCC[C@@H]1CCCC2)c1ccccc1 | 0.0 |